## Geometry, calculated (gas phase, Å, at the energy minimum)

### CC(=O)N[C@@H](Br)NC(=O)c1ccccc1, C10H11BrN2O2

Rotational constants (GHz): 0.745, 0.247, 0.212

26
C10H11BrN2O2
C -0.62 -1.13 0.66
H 0.46 1.41 1.13
H 1.52 -0.25 -4.87
C -2.52 0.53 3.43
C -0.82 2.07 2.71
O -1.03 -2.28 0.72
H -0.32 3.02 2.80
C -1.03 -0.08 1.64
H 0.12 -2.53 -1.28
H -2.22 2.48 4.28
H 1.95 1.40 -4.36
Br 2.47 -2.44 -0.49
H 1.10 -1.80 -3.26
O 1.77 0.90 -1.83
N 0.21 -0.72 -0.35
N 1.01 -1.12 -2.52
H -3.35 0.29 4.09
C 2.07 0.35 -4.14
H -2.56 -1.36 2.39
C -1.89 1.76 3.54
C 0.76 -1.66 -1.23
C -0.39 1.15 1.76
C 1.62 0.09 -2.73
C -2.09 -0.39 2.49
H 3.13 0.10 -4.21
H 0.63 0.20 -0.37

### CC(=O)N[C@@H](C)NC(=O)c1ccccc1, C11H14N2O2

Rotational constants (GHz): 1.087, 0.340, 0.305

29
C11H14N2O2
H 2.34 -2.91 0.87
C 1.00 -1.60 1.87
H -1.50 -0.37 3.92
H 1.08 -3.77 1.78
H 0.07 0.90 0.86
C 0.85 1.30 -1.50
N -0.35 -1.67 1.86
C -1.17 0.10 -0.55
C -1.18 -0.47 1.81
C 0.78 2.20 -3.73
H -0.15 0.62 3.35
C -1.14 1.05 -2.84
O 1.60 -0.53 1.96
C -0.46 0.85 -1.64
H -2.19 -0.81 1.58
H -1.06 1.90 -4.80
H -2.14 0.67 -2.93
H 1.26 2.73 -4.54
H -1.82 1.14 3.06
H 2.49 2.32 -2.44
O -2.06 -0.70 -0.80
H 2.42 -2.98 2.63
C 1.47 1.98 -2.55
H 1.41 1.11 -0.59
C -1.16 0.28 3.12
H -0.78 -2.55 1.59
N -0.79 0.39 0.72
C 1.74 -2.91 1.78
C -0.53 1.74 -3.88

### CC(=O)N[C@@H](NC(=O)c1ccccc1)C(F)(F)F, C11H11F3N2O2

Rotational constants (GHz): 0.685, 0.246, 0.209

29
C11H11F3N2O2
F 2.29 2.52 0.54
H -1.82 -2.32 3.09
O -1.61 0.88 -1.65
C 3.86 -1.22 -1.12
H 0.51 0.38 0.64
C -3.64 -1.67 2.14
C -4.20 -0.91 1.11
H -5.27 -0.87 0.99
C -1.43 -1.02 1.43
F 2.47 3.17 -1.50
C 1.62 2.66 -0.60
N 0.11 0.80 -0.18
C 2.73 -0.40 -0.56
C -1.99 -0.26 0.40
O 2.40 -0.47 0.61
N 2.11 0.42 -1.46
C 1.04 1.34 -1.11
H -3.78 0.37 -0.57
H -4.28 -2.21 2.82
C -1.17 0.51 -0.58
H 0.49 1.59 -2.02
C -2.26 -1.72 2.30
H 2.44 0.44 -2.40
C -3.37 -0.22 0.24
F 0.65 3.55 -0.40
H 3.88 -2.18 -0.62
H -0.36 -1.10 1.55
H 4.79 -0.70 -0.90
H 3.78 -1.36 -2.20

### CC(=O)N[C@@H](NC(=O)c1ccccc1)C(N)=O, C11H13N3O3

Rotational constants (GHz): 0.937, 0.236, 0.203

30
C11H13N3O3
H -4.58 -1.79 2.15
C 0.35 0.92 -0.07
C 1.98 2.76 0.11
H 5.36 2.80 0.19
H 2.72 -0.55 -0.09
O -3.90 -1.13 -0.29
C -3.72 -1.13 2.09
H -1.77 -0.12 -1.19
C 4.15 1.03 0.04
H 0.88 -0.94 -0.87
N -2.19 -2.63 -1.98
O -0.59 1.65 0.19
H -4.05 -0.11 2.31
H 4.99 0.36 0.02
H -3.06 -2.23 -1.64
H 3.42 4.33 0.25
H -1.26 -1.09 1.40
C 2.86 0.52 -0.03
C -3.17 -1.15 0.69
N 0.16 -0.39 -0.43
O 0.08 -2.54 -1.89
N -1.82 -1.19 0.58
H 1.11 3.41 0.14
C 3.27 3.27 0.17
C -1.02 -2.11 -1.58
C 4.36 2.40 0.14
H -2.18 -3.47 -2.53
H -2.98 -1.42 2.84
C 1.76 1.39 -0.00
C -1.16 -0.87 -0.68